Geometry, computed (isolated molecules, Å, at the energy minimum)

CN(c1csnn1)[C@@H]1CC[C@H]2CCCC[C@@H]21, C12H19N3S:

Rotational constants (GHz): 0.897, 0.307, 0.265

35
CN(c1csnn1)[C@@H]1CC[C@H]2CCCC[C@@H]21
C -0.0193 -1.4775 1.8719
N -0.0514 -0.0336 1.9304
C 1.0809 0.5459 2.4514
C 2.1557 -0.0989 3.0349
S 3.2401 1.0810 3.5636
N 2.2963 2.3400 3.0030
N 1.2119 1.9132 2.4533
C -0.8250 0.7420 0.9516
C -2.2925 0.2582 0.8418
C -2.4836 -0.2822 -0.5947
C -1.0667 -0.4965 -1.1193
C -0.8557 -0.5398 -2.6216
C 0.6425 -0.6194 -2.9231
C 1.4213 0.5224 -2.2691
C 1.1838 0.5964 -0.7589
C -0.3097 0.6736 -0.4971
H 0.7735 -1.8597 1.2168
H 0.1434 -1.8775 2.8735
H -0.9715 -1.8542 1.5140
H 2.3296 -1.1528 3.1505
H -0.7842 1.7639 1.3137
H -2.9719 1.0829 1.0476
H -2.5000 -0.5022 1.5923
H -2.9793 0.4682 -1.2149
H -3.0949 -1.1840 -0.6256
H -0.6661 -1.4265 -0.6997
H -1.2733 0.3696 -3.0667
H -1.3795 -1.3870 -3.0696
H 1.0267 -1.5734 -2.5489
H 0.8119 -0.6142 -4.0007
H 1.1080 1.4688 -2.7198
H 2.4866 0.4129 -2.4772
H 1.7025 1.4565 -0.3323
H 1.5981 -0.2966 -0.2801
H -0.6883 1.5803 -0.9910

CN(c1csnn1)c1nc2ccc(C(=O)O)cc2nc1F, C12H8FN5O2S:

Rotational constants (GHz): 0.903, 0.122, 0.113

29
CN(c1csnn1)c1nc2ccc(C(=O)O)cc2nc1F
C -0.1327 0.1257 3.5425
N 0.8407 0.5411 2.5323
C 2.1871 0.4413 2.8988
C 3.1959 -0.2174 2.2422
S 4.6095 0.0046 3.1279
N 3.8301 0.8875 4.3257
N 2.5820 1.0389 4.0624
C 0.4647 0.4268 1.2121
N -0.6328 -0.2185 0.9167
C -1.0118 -0.2679 -0.3951
C -2.1881 -0.9614 -0.7486
C -2.5603 -1.0496 -2.0658
C -1.7755 -0.4477 -3.0731
C -2.2320 -0.5865 -4.4769
O -3.2363 -1.1609 -4.8137
O -1.4009 -0.0007 -5.3612
C -0.6268 0.2433 -2.7499
C -0.2376 0.3384 -1.4045
N 0.8908 1.0496 -1.0772
C 1.1984 1.0943 0.1600
F 2.2431 1.8404 0.5072
H -1.0924 0.5760 3.3120
H 0.2246 0.4783 4.5039
H -0.2493 -0.9585 3.5561
H 3.1413 -0.7806 1.3265
H -2.7694 -1.4193 0.0384
H -3.4537 -1.5797 -2.3614
H -1.7900 -0.1533 -6.2310
H -0.0186 0.7156 -3.5062

CN(c1n[nH]c(OC(F)(F)F)n1)C(Br)Br, C5H5Br2F3N4O:

Rotational constants (GHz): 0.565, 0.170, 0.167

20
CN(c1n[nH]c(OC(F)(F)F)n1)C(Br)Br
C 1.2379 2.5070 0.8982
N 0.3184 1.6689 0.1452
C 0.2397 0.3430 0.5228
N 0.8289 -0.1184 1.6087
N 0.4223 -1.4277 1.6010
C -0.3385 -1.6415 0.5296
O -0.8393 -2.8769 0.3206
C -1.5766 -3.0835 -0.8198
F -1.9319 -4.3514 -0.7963
F -2.6609 -2.3326 -0.8464
F -0.8681 -2.8535 -1.9088
N -0.4955 -0.5654 -0.1903
C 0.0992 1.9380 -1.2104
Br 1.7558 1.8574 -2.3002
Br -0.7405 3.6610 -1.4862
H 1.0584 3.5421 0.6249
H 1.0453 2.3682 1.9570
H 2.2748 2.2442 0.6840
H 0.7207 -2.0712 2.3098
H -0.5503 1.1922 -1.6435

CN(c1nc(CCO)co1)[C@@H](C#N)OC(F)(F)F, C9H10F3N3O3:

Rotational constants (GHz): 0.555, 0.321, 0.234

28
CN(c1nc(CCO)co1)[C@@H](C#N)OC(F)(F)F
C -3.0952 0.2666 -0.1359
N -1.7080 0.6467 -0.3913
C -0.8165 -0.3270 -0.7734
N 0.4748 -0.2632 -0.7402
C 0.8869 -1.4750 -1.3176
C 2.3302 -1.8106 -1.4553
C 3.0820 -1.6591 -0.1353
O 3.1979 -0.3111 0.2664
C -0.2073 -2.1878 -1.6437
O -1.3278 -1.4483 -1.2942
C -1.1467 1.6928 0.3822
C -1.9522 2.9198 0.2348
N -2.5840 3.8780 0.1064
O -1.1305 1.3084 1.7738
C -0.1054 1.8022 2.5037
F -0.0680 3.1345 2.4725
F 1.0761 1.3702 2.0657
F -0.2681 1.4056 3.7473
H -3.6891 1.1736 -0.0671
H -3.1941 -0.3046 0.7871
H -3.4550 -0.3248 -0.9700
H 2.4231 -2.8351 -1.8178
H 2.7935 -1.1496 -2.1901
H 2.5890 -2.2592 0.6372
H 4.0979 -2.0321 -0.2517
H 2.3120 0.0677 0.2506
H -0.3874 -3.1491 -2.0833
H -0.1283 1.8703 0.0391

CN(c1nc(F)ns1)[C@@]12CC[C@@H]1CSS2, C8H10FN3S3:

Rotational constants (GHz): 0.753, 0.334, 0.284

25
CN(c1nc(F)ns1)[C@@]12CC[C@@H]1CSS2
C 2.1882 -1.2621 -0.3517
N 0.8444 -0.7114 -0.4545
C -0.1092 -1.5507 -0.9311
N -1.4051 -1.3266 -0.9130
C -1.9911 -2.3812 -1.5199
F -3.3020 -2.3595 -1.6203
N -1.3320 -3.3895 -1.9978
S 0.2659 -3.0752 -1.6817
C 0.4912 0.3259 0.4928
C 1.4459 1.5453 0.4921
C 0.2390 2.4900 0.3057
C -0.7032 1.2767 0.1544
C -1.8364 1.1663 1.1560
S -1.0831 0.9914 2.7992
S 0.1971 -0.4712 2.1320
H 2.2386 -2.0696 0.3832
H 2.5027 -1.6429 -1.3234
H 2.8719 -0.4731 -0.0569
H 2.0151 1.6725 1.4091
H 2.1185 1.5371 -0.3637
H 0.2898 3.1363 -0.5662
H 0.0227 3.0847 1.1899
H -1.0692 1.1177 -0.8562
H -2.4441 2.0712 1.1783
H -2.4555 0.2979 0.9435

CN(c1nc(F)ns1)[C@@]12CC[C@H]1CSS2, C8H10FN3S3:

Rotational constants (GHz): 0.819, 0.302, 0.296

25
CN(c1nc(F)ns1)[C@@]12CC[C@H]1CSS2
C 0.8951 -0.3198 1.6718
N -0.0087 -0.5121 0.5515
C -0.7194 -1.6591 0.5029
N -1.4675 -2.0129 -0.5223
C -2.0298 -3.1989 -0.2017
F -2.8363 -3.7373 -1.0891
N -1.8155 -3.8141 0.9181
S -0.7585 -2.8541 1.7682
C 0.0696 0.2221 -0.7117
C -1.2827 0.9770 -0.8982
C -0.6298 2.1628 -0.1203
C 0.7061 1.6091 -0.6719
C 2.1804 1.6328 -0.3401
S 2.8291 0.0995 -1.1641
S 1.0259 -0.6674 -1.9716
H 0.4679 -0.8095 2.5464
H 1.8865 -0.7295 1.4770
H 0.9696 0.7369 1.9077
H -2.1447 0.4841 -0.4649
H -1.4679 1.2286 -1.9391
H -0.9002 3.1719 -0.4159
H -0.7484 2.0428 0.9544
H 0.6708 1.8915 -1.7254
H 2.6758 2.4977 -0.7737
H 2.4326 1.5580 0.7122